Computed reaction energies (gas phase, 298.15 K, machine-learned potential, ±2 kJ/mol):

reaction: reaction enthalpy (kJ/mol) | Gibbs energy of reaction (kJ/mol)
C=C(C)C=NC(C)=O + bromine (BrBr) = CC(=O)N=CC(C)(Br)CBr: -99.2 | -50.7
C=C(C)C=NC(C)=O + water (O) = CC(=O)N=CC(C)CO: -20.4 | 28.0
C=C(C)C=NC(C)=O + 1,3-butadiene (C=CC=C) = CC(=O)N=CC1(C)CC=CCC1: -148.5 | -86.0
C=C(C)C=NC(C)=O + chlorine (ClCl) = C=C(C=NC(C)=O)CCl + hydrogen chloride (Cl): -110.5 | -108.2
C=C(C)C=NC(C)=O + water (O) = CC(=O)N=CC(C)(C)O: -43.8 | 4.1
C=C(C)C=NC(C)=O + chlorine (ClCl) = C=C(C)C=NC(=O)CCl + hydrogen chloride (Cl): -101.7 | -99.1
C=C(C)C=NC(C)=O + hydrogen chloride (Cl) = CC(=O)N=CC(C)CCl: -37.6 | 6.1
C=C(C)C=NC(C)=O + hydrogen ([H][H]) = CC(=O)N=CC(C)C: -104.7 | -68.9